Calculated positions (Å) and forces (kcal/mol/Å, ±0.2), distorted molecules. Atoms in the order of the SMILES, hydrogens last

**CC(=O)C/N=C\C=C\N(C)C**

Energy above the relaxed shape: 123.7 kcal/mol

25
positions, forces
C 2.549 -2.419 -1.184 72.4 -135.2 44.6
C 2.309 -1.431 -0.197 69.7 126.7 -117.2
O 2.301 -1.495 0.945 -21.8 -28.1 134.8
C 2.549 0.080 -0.848 75.3 -98.1 -81.3
N 1.668 0.234 -1.947 160.1 -33.1 -48.4
C 0.561 0.446 -1.661 -319.1 78.8 26.5
C -0.209 0.727 -0.281 146.3 -74.6 -43.1
C -1.488 0.846 -0.197 -74.5 67.5 11.8
N -2.011 1.196 1.124 -128.4 -9.8 -208.9
C -1.362 0.666 2.145 -1.1 185.9 137.3
C -3.603 0.996 1.000 77.0 42.0 12.2
H 2.431 -3.470 -0.612 3.2 46.9 -36.1
H 1.935 -2.369 -1.975 -54.3 4.0 -63.4
H 3.620 -2.456 -1.638 -38.8 14.4 26.8
H 3.619 0.167 -1.374 -42.6 -13.0 40.6
H 2.482 0.749 -0.120 -11.6 68.4 71.5
H -0.351 0.582 -2.523 57.7 -10.5 38.1
H 0.401 0.386 0.597 -16.8 20.6 -15.1
H -2.129 1.101 -1.128 23.3 -14.5 40.8
H -2.047 1.169 2.963 30.9 -39.5 -4.5
H -0.501 1.396 2.299 -1.6 -38.7 1.2
H -1.188 -0.271 2.344 21.7 -123.2 10.3
H -3.950 1.718 1.745 -15.4 -13.6 -8.0
H -3.910 1.161 -0.028 3.3 20.8 2.7
H -3.821 -0.009 1.117 -14.9 -44.3 26.9

Bond to hydrogen, length, relaxed length, force on H away from its neighbour:
C1–H12 1.202 1.086 -58.5
C1–H13 1.003 1.089 83.5
C1–H14 1.164 1.090 -46.6
C4–H15 1.195 1.091 -56.9
C4–H16 0.991 1.091 99.5
C6–H17 1.262 1.090 -68.8
C7–H18 1.122 1.079 -27.2
C8–H19 1.159 1.085 -48.9
C10–H20 1.180 1.087 -37.9
C10–H21 1.139 1.089 -25.8
C10–H22 0.974 1.095 124.6
C11–H23 1.094 1.089 -9.5
C11–H24 1.085 1.087 -0.3
C11–H25 1.035 1.094 49.2

**CC(C)(C)CB[Si](C)(C)C**

Energy above the relaxed shape: 10.4 kcal/mol

31
positions, forces
C 1.461 -2.512 -0.874 -57.7 36.6 17.4
C 0.978 -1.977 0.520 11.0 -9.3 -23.1
C 2.187 -1.462 1.304 0.0 1.2 9.0
C 0.342 -3.139 1.242 26.2 0.5 74.8
C -0.062 -0.875 0.340 6.1 14.3 24.0
B 0.327 0.439 -0.411 3.3 2.0 -2.3
Si -0.965 2.001 -0.527 24.6 11.4 -8.3
C -2.476 1.775 0.507 -14.1 -24.8 5.2
C -0.068 3.595 0.002 -10.2 -26.5 49.6
C -1.440 2.220 -2.328 19.8 30.8 -12.7
H 0.568 -2.880 -1.395 5.5 -1.6 -1.2
H 1.875 -1.722 -1.465 9.7 9.7 -7.5
H 2.130 -3.290 -0.750 33.9 -36.0 4.5
H 1.892 -1.108 2.314 2.0 -2.0 -13.1
H 2.914 -2.273 1.460 -3.1 5.4 -3.0
H 2.686 -0.640 0.767 -3.5 -6.1 5.0
H 0.021 -2.808 2.310 8.9 -10.4 -38.5
H 1.082 -3.963 1.433 -14.4 13.8 -8.3
H -0.517 -3.535 0.773 -20.4 -9.0 -16.4
H -0.963 -1.252 -0.136 -7.9 -6.0 -6.3
H -0.447 -0.588 1.364 6.1 -2.6 -17.7
H 1.415 0.521 -0.962 -10.2 0.7 4.9
H -2.221 1.645 1.566 -2.0 5.1 -3.5
H -3.017 0.846 0.221 7.9 9.9 1.7
H -3.195 2.576 0.389 -1.2 7.1 2.8
H 0.805 3.772 -0.589 12.8 5.4 -6.4
H -0.758 4.418 -0.045 -5.7 12.6 -6.5
H 0.208 3.525 1.115 -2.6 1.0 -36.2
H -1.955 1.368 -2.694 -12.3 -21.6 -9.6
H -0.541 2.379 -3.008 -24.5 -2.0 21.0
H -2.135 3.081 -2.446 12.0 -9.4 0.8

Bond to hydrogen, length, relaxed length, force on H away from its neighbour:
C1–H11 1.097 1.093 -3.4
C1–H12 1.070 1.090 15.1
C1–H13 1.034 1.090 49.6
C3–H14 1.110 1.091 -13.1
C3–H15 1.100 1.091 -6.5
C3–H16 1.101 1.091 -8.6
C4–H17 1.163 1.091 -40.8
C4–H18 1.124 1.091 -21.0
C4–H19 1.056 1.091 27.3
C5–H20 1.087 1.103 11.4
C5–H21 1.131 1.101 -18.8
B6–H22 1.222 1.201 -11.2
C8–H23 1.097 1.090 -4.4
C8–H24 1.112 1.092 -12.5
C8–H25 1.083 1.092 5.7
C9–H26 1.069 1.091 14.9
C9–H27 1.075 1.091 13.6
C9–H28 1.149 1.090 -35.8
C10–H29 1.061 1.090 26.6
C10–H30 1.138 1.092 -32.2
C10–H31 1.113 1.092 -14.9

**O=C[C@@H](CCF)OC(F)(F)F**

Energy above the relaxed shape: 29.6 kcal/mol

17
positions, forces
O -0.857 0.701 -2.734 -3.1 13.8 45.7
C -0.850 1.051 -1.558 7.3 1.3 -32.8
C -0.297 0.103 -0.432 47.9 95.1 -56.4
C 1.057 -0.434 -0.832 -21.2 -38.3 52.6
C 1.484 -1.557 0.199 -85.3 108.1 28.6
F 0.528 -2.494 0.186 -22.4 -34.2 -1.1
O -0.143 0.947 0.706 67.0 -7.9 -64.4
C -1.082 0.898 1.521 -11.9 -33.3 162.9
F -2.253 1.203 1.115 -46.3 2.6 -25.7
F -1.160 -0.351 2.215 -8.1 18.4 -40.9
F -0.770 1.689 2.559 -3.0 20.1 -5.6
H -1.183 2.113 -1.244 8.2 -32.6 -5.7
H -1.009 -0.588 -0.307 -55.9 -68.0 20.5
H 0.927 -0.849 -1.799 6.0 -8.6 -22.2
H 1.767 0.344 -0.793 19.5 21.6 -6.0
H 2.353 -1.916 -0.099 92.6 -44.0 -21.8
H 1.490 -1.097 1.238 8.7 -14.1 -27.9

Bond to hydrogen, length, relaxed length, force on H away from its neighbour:
C2–H12 1.156 1.103 -33.8
C3–H13 1.000 1.091 89.3
C4–H14 1.060 1.089 22.9
C4–H15 1.054 1.091 28.9
C5–H16 0.986 1.088 104.2
C5–H17 1.136 1.089 -31.2

**C[C@@H](CS)N=[N+]=[N-]**

Energy above the relaxed shape: 3.0 kcal/mol

14
positions, forces
C -1.489 0.567 -0.044 12.4 -46.7 41.7
C -0.059 0.108 0.280 1.9 8.4 -22.3
C 0.079 -1.402 0.310 -4.7 -6.3 -11.4
S 1.712 -1.978 0.808 11.9 2.4 -2.6
N 0.883 0.598 -0.785 0.9 2.2 0.8
N 1.061 1.824 -0.806 -13.4 -29.3 4.0
N 1.254 2.929 -0.925 6.0 17.3 -1.0
H -1.553 1.613 -0.082 -3.2 31.8 -6.1
H -2.130 0.205 0.798 5.7 7.2 -17.7
H -1.774 0.084 -0.955 -9.7 0.0 -12.9
H 0.305 0.500 1.211 -0.4 5.9 15.1
H -0.152 -1.841 -0.677 -1.5 7.2 10.0
H -0.616 -1.830 1.050 5.4 4.4 -6.0
H 2.443 -1.390 -0.179 -11.3 -4.4 8.4

Bond to hydrogen, length, relaxed length, force on H away from its neighbour:
C1–H8 1.049 1.090 32.1
C1–H9 1.118 1.089 -18.9
C1–H10 1.070 1.088 13.6
C2–H11 1.074 1.093 15.1
C3–H12 1.105 1.088 -11.5
C3–H13 1.102 1.089 -9.1
S4–H14 1.362 1.338 -14.1